# Geometry (calculated, isolated molecules, Å, at the energy minimum)

24
C9H9N3O3
H -2.1453 -2.6265 0.4362
C -1.6209 -0.8729 1.2367
O -2.4261 -1.1334 2.3223
N -2.4758 0.0876 0.3014
O -2.4456 -0.0897 -0.8986
C 0.5196 0.2593 0.4420
H 1.0026 2.6082 -1.9675
C 2.9999 1.0951 -2.8741
H -0.7232 0.8638 2.0804
H 3.1404 -1.0412 -1.2913
H -0.4454 2.1215 -0.0262
H 1.6900 -1.5267 0.6555
H 0.1418 -0.6541 2.3473
N -1.3113 -2.0809 0.6019
C 1.1456 1.7049 -1.3930
C 0.3367 1.4257 -0.3019
H -0.8232 -1.9297 -0.2689
C 2.3520 -0.3578 -1.0119
H -2.8334 -0.2982 2.5819
C -0.3799 -0.0542 1.6038
C 2.1554 0.8103 -1.7499
C 1.5364 -0.6251 0.0778
N 3.6834 1.3242 -3.7805
O -3.0737 0.9898 0.8766

Structure: N#Cc1ccc(C[C@@](N)(O)[N+](=O)[O-])cc1